Computed conformers (isolated molecules, atoms numbered as in the SMILES, hydrogens last, machine-learned potential, ±0.4 kJ/mol)

CS(=O)(=O)c1cccc(C(=O)NCBr)c1

conformer: shape, relative energy (kJ/mol)
- 1: C1-S2-C5-C6 -88°; C8-C9-C10-O11 23°; C9-C10-N12-C13 -171°; C10-N12-C13-Br14 90°, 0.0
- 2: C1-S2-C5-C6 -79°; C8-C9-C10-O11 -6°; C9-C10-N12-C13 -174°; C10-N12-C13-Br14 87°, 0.9
- 3: C1-S2-C5-C6 -99°; C8-C9-C10-O11 149°; C9-C10-N12-C13 171°; C10-N12-C13-Br14 -92°, 3.8
- 4: C1-S2-C5-C6 90°; C8-C9-C10-O11 -44°; C9-C10-N12-C13 -34°; C10-N12-C13-Br14 -70°, 13.1
- 5: C1-S2-C5-C6 -84°; C8-C9-C10-O11 -40°; C9-C10-N12-C13 -34°; C10-N12-C13-Br14 -69°, 16.5

CS(=O)(=O)c1cccc(C(=O)NCC(F)(F)F)c1

- 1: C1-S2-C5-C6 87°; C8-C9-C10-O11 -22°; C9-C10-N12-C13 178°; C10-N12-C13-C14 -108°; N12-C13-C14-F15 -60°, 0.0
- 2: C1-S2-C5-C6 -85°; C8-C9-C10-O11 24°; C9-C10-N12-C13 176°; C10-N12-C13-C14 -101°; N12-C13-C14-F15 60°, 0.5
- 3: C1-S2-C5-C6 -86°; C8-C9-C10-O11 -13°; C9-C10-N12-C13 -177°; C10-N12-C13-C14 103°; N12-C13-C14-F15 178°, 1.6